Calculated bond lengths and angles (isolated molecules, atoms numbered as in the SMILES, hydrogens last)

CSC(O)(O)CCC(C)=O:

bond	length (Å)
C1-S2	1.802
S2-C3	1.836
C3-O4	1.391
C3-O5	1.399
C3-C6	1.523
C6-C7	1.521
C7-C8	1.511
C8-C9	1.503
C8=O10	1.216

angle	value (degrees)
C1-S2-C3	100.1
S2-C3-O4	102.2
S2-C3-O5	111.1
S2-C3-C6	113.3
O4-C3-O5	111.6
O4-C3-C6	113.4
O5-C3-C6	105.4
C3-C6-C7	114.4
C6-C7-C8	114.6
C7-C8-C9	116.3
C7-C8-O10	122.3
C9-C8-O10	121.3

CSC(O)(O)CCO:

bond	length (Å)
C1-S2	1.800
S2-C3	1.829
C3-O4	1.393
C3-O5	1.404
C3-C6	1.524
C6-C7	1.515
C7-O8	1.434

angle	value (degrees)
C1-S2-C3	100.9
S2-C3-O4	107.7
S2-C3-O5	106.2
S2-C3-C6	112.0
O4-C3-O5	111.7
O4-C3-C6	112.7
O5-C3-C6	106.4
C3-C6-C7	113.3
C6-C7-O8	108.3

CSC(O)(O)CNC(C)=O:

bond	length (Å)
C1-S2	1.803
S2-C3	1.834
C3-O4	1.396
C3-O5	1.387
C3-C6	1.526
C6-N7	1.442
N7-C8	1.354
C8-C9	1.504
C8=O10	1.227

angle	value (degrees)
C1-S2-C3	100.3
S2-C3-O4	111.8
S2-C3-O5	103.2
S2-C3-C6	112.6
O4-C3-O5	112.0
O4-C3-C6	104.8
O5-C3-C6	112.6
C3-C6-N7	113.5
C6-N7-C8	121.2
N7-C8-C9	116.3
N7-C8-O10	121.8
C9-C8-O10	121.9